Reaction enthalpies from bond strengths (computed, isolated molecules, 298.15 K, bond dissociation enthalpies in kJ/mol, ±2 kJ/mol)

CN(CBr)C(=O)CC1CC1 + C → CCN(C)C(=O)CC1CC1 + Br; broken C-Br in CN(CBr)C(=O)CC1CC1 278, C-H in C 438; formed C-C in CCN(C)C(=O)CC1CC1 347, Br-H in Br 365; ΔH 716 - 712 = 4 kJ/mol